**Isomers (calculated, gas phase, 298.15 K)**

**C10H17NO (±0.9 kJ/mol)**

isomer	ΔH relative to the lowest isomer listed (kJ/mol)
C1CC[C@@H]2[C@@H]3OC[C@@H]3C[C@H]2NC1	0
C1CC[C@@H]2[C@@H]3OC[C@@H]3C[C@@H]2NC1	15
C1CC[C@@H]2[C@@H]3OC[C@H]3C[C@@H]2NC1	123
C1CC[C@@H]2[C@@H]3OC[C@H]3C[C@H]2NC1	141

**C9H14BN3O3 (±1.1 kJ/mol)**

isomer	ΔH relative to the lowest isomer listed (kJ/mol)
O=C([C@@H]1CC[C@H](B(O)O)NC1)n1ccnc1	0
O=C([C@@H]1CC[C@@H](B(O)O)NC1)n1ccnc1	10

**C9H9ClS (±2 kJ/mol)**

isomer	ΔH relative to the lowest isomer listed (kJ/mol)
Sc1cccc(/C=C/CCl)c1	0
C=C(Cl)c1cccc(SC)c1	7

**C15H25NSSi (±1.2 kJ/mol)**

isomer	ΔH relative to the lowest isomer listed (kJ/mol)
CSc1ccccc1N[C@@H]1CCC[C@H]1[Si](C)(C)C	0
CSc1ccccc1N[C@@H]1CCC[C@@H]1[Si](C)(C)C	3

**C4H6N2 (±0.7 kJ/mol)**

isomer	ΔH relative to the lowest isomer listed (kJ/mol)
C#CC/N=N/C	0
C#CC/N=N\C	37

**C13H21BrN4OSSi (±1.3 kJ/mol)**

isomer	ΔH relative to the lowest isomer listed (kJ/mol)
CC(C)(Br)O[C@@H]1Cc2nc([Si@@](C)(CC#N)CCN)sc2N1	0
CC(C)(Br)O[C@@H]1Cc2nc([Si@](C)(CC#N)CCN)sc2N1	0